Electron affinities of radicals, computed (gas phase, 298.15 K, from a machine-learned potential, ±0.5 kcal/mol):

radical	anion	electron affinity (kcal/mol)
FC(F)(F)OC=CC[S]	FC(F)(F)OC=CC[S-]	56.0